# Geometry and vibrations (computed, isolated molecules, Å, at the energy minimum)

## CSCOc1cccc(Br)c1, C8H9BrOS

20
CSCOc1cccc(Br)c1 C8H9BrOS
C 0.9077 1.1851 3.1146
S -0.7300 0.9278 2.4094
C -0.5054 -0.7644 1.8434
O 0.4596 -0.9240 0.8246
C 0.1349 -0.5538 -0.4472
C 1.1283 -0.7723 -1.4022
C 0.8903 -0.4559 -2.7287
C -0.3319 0.0817 -3.1286
C -1.2978 0.2933 -2.1608
Br -2.9657 1.0244 -2.6657
C -1.0910 -0.0089 -0.8183
H 0.9345 2.2054 3.4875
H 1.6708 1.0626 2.3511
H 1.0848 0.4974 3.9387
H -1.4829 -1.1306 1.5271
H -0.1434 -1.3738 2.6672
H 2.0699 -1.1946 -1.0835
H 1.6610 -0.6312 -3.4655
H -0.5254 0.3299 -4.1605
H -1.8682 0.2019 -0.1027

Harmonic vibrations (cm^-1): 38, 47, 72, 138, 149, 174, 205, 246, 312, 349, 367, 445, 496, 569, 576, 672, 691, 713, 760, 789, 846, 853, 898, 924, 980, 987, 1010, 1033, 1054, 1090, 1122, 1176, 1245, 1286, 1308, 1335, 1355, 1368, 1456, 1475, 1488, 1493, 1515, 1622, 1642, 3050, 3058, 3130, 3142, 3156, 3193, 3211, 3222, 3236
Zero-point energy: 399 kJ/mol
Entropy at 298.15 K (vibrations below 60 cm^-1 counted as 60): 453.1 J/(mol K)
Rotational constants (GHz): 1.088, 0.357, 0.286

## CSCOc1cccc(C#N)c1, C9H9NOS

21
CSCOc1cccc(C#N)c1 C9H9NOS
C -1.9097 3.0190 0.3809
S -0.2412 2.7075 -0.2228
C -0.6396 1.4697 -1.4628
O -1.1445 0.2541 -0.9444
C -0.2785 -0.6064 -0.3429
C -0.8513 -1.7849 0.1395
C -0.0639 -2.7437 0.7534
C 1.3052 -2.5468 0.8990
C 1.8663 -1.3687 0.4173
C 3.2766 -1.1422 0.5592
N 4.4147 -0.9573 0.6672
C 1.0859 -0.3868 -0.2029
H -2.3420 2.1083 0.7862
H -1.8253 3.7591 1.1721
H -2.5378 3.4139 -0.4145
H 0.2598 1.3038 -2.0569
H -1.4309 1.8445 -2.1063
H -1.9153 -1.9271 0.0175
H -0.5184 -3.6519 1.1214
H 1.9300 -3.2854 1.3773
H 1.5598 0.5213 -0.5376

Harmonic vibrations (cm^-1): 38, 50, 74, 126, 148, 152, 185, 237, 304, 365, 392, 457, 475, 498, 544, 593, 620, 694, 710, 720, 763, 805, 870, 898, 916, 944, 981, 995, 1011, 1038, 1055, 1105, 1178, 1183, 1271, 1289, 1316, 1342, 1360, 1372, 1465, 1476, 1490, 1492, 1525, 1636, 1647, 2281, 3050, 3059, 3133, 3143, 3156, 3197, 3211, 3221, 3234
Zero-point energy: 422 kJ/mol
Entropy at 298.15 K (vibrations below 60 cm^-1 counted as 60): 452.6 J/(mol K)
Rotational constants (GHz): 1.304, 0.499, 0.394

## CSCOc1cccc(C(=O)O)c1, C9H10O3S

23
CSCOc1cccc(C(=O)O)c1 C9H10O3S
C 3.0610 -2.2767 -0.7935
S 2.6165 -1.1493 0.5394
C 1.0697 -1.9256 1.0261
O 0.0478 -1.8637 0.0520
C -0.5865 -0.6720 -0.1428
C -1.5619 -0.6747 -1.1422
C -2.2856 0.4746 -1.4119
C -2.0479 1.6438 -0.6946
C -1.0741 1.6367 0.2966
C -0.7659 2.8444 1.1008
O 0.0491 2.8895 1.9880
O -1.5002 3.9184 0.7444
C -0.3350 0.4855 0.5788
H 3.9971 -1.9178 -1.2129
H 2.2967 -2.2713 -1.5656
H 3.2036 -3.2858 -0.4125
H 1.2358 -2.9871 1.1879
H 0.7569 -1.4623 1.9621
H -1.7362 -1.5898 -1.6896
H -3.0395 0.4598 -2.1856
H -2.6046 2.5444 -0.8992
H -1.2173 4.6321 1.3289
H 0.4205 0.5468 1.3454

Harmonic vibrations (cm^-1): 34, 48, 57, 75, 141, 150, 163, 198, 244, 312, 368, 382, 433, 485, 503, 531, 590, 614, 638, 694, 713, 730, 763, 770, 821, 887, 899, 927, 934, 980, 996, 1013, 1036, 1056, 1104, 1125, 1178, 1201, 1256, 1292, 1317, 1339, 1360, 1370, 1391, 1474, 1478, 1493, 1494, 1525, 1642, 1652, 1796, 3049, 3062, 3133, 3141, 3155, 3194, 3210, 3230, 3234, 3779
Zero-point energy: 466 kJ/mol
Entropy at 298.15 K (vibrations below 60 cm^-1 counted as 60): 475.1 J/(mol K)
Rotational constants (GHz): 1.142, 0.417, 0.331

## CSCOc1cccc(C(C)C)c1, C11H16OS

29
CSCOc1cccc(C(C)C)c1 C11H16OS
C 0.7613 4.0915 1.1709
S 1.6273 2.5728 0.7365
C 1.0391 2.4195 -0.9595
O -0.3454 2.1998 -1.0903
C -0.8361 0.9488 -0.8268
C -2.2060 0.7953 -1.0413
C -2.7928 -0.4384 -0.8240
C -2.0273 -1.5201 -0.3901
C -0.6643 -1.3698 -0.1686
C 0.1703 -2.5244 0.3368
C 0.6833 -2.2499 1.7499
C 1.3291 -2.8455 -0.6045
C -0.0687 -0.1224 -0.3896
H 1.0993 4.9182 0.5495
H -0.3113 3.9549 1.0641
H 0.9945 4.3060 2.2104
H 1.6170 1.6211 -1.4271
H 1.2266 3.3535 -1.4833
H -2.7793 1.6450 -1.3829
H -3.8531 -0.5615 -0.9949
H -2.4935 -2.4814 -0.2191
H -0.4848 -3.3981 0.3763
H 1.2468 -3.1040 2.1263
H -0.1406 -2.0499 2.4338
H 1.3423 -1.3806 1.7582
H 0.9718 -3.0574 -1.6113
H 1.8828 -3.7127 -0.2444
H 2.0262 -2.0087 -0.6634
H 0.9855 -0.0019 -0.1916

Harmonic vibrations (cm^-1): 28, 44, 50, 72, 120, 146, 150, 196, 233, 244, 260, 302, 323, 336, 369, 466, 470, 499, 555, 582, 631, 706, 712, 717, 760, 800, 866, 870, 901, 916, 933, 948, 974, 980, 986, 1014, 1036, 1064, 1095, 1101, 1140, 1171, 1178, 1214, 1267, 1290, 1306, 1340, 1351, 1357, 1364, 1386, 1402, 1421, 1473, 1477, 1490, 1492, 1493, 1497, 1509, 1513, 1531, 1642, 1651, 3030, 3033, 3036, 3048, 3054, 3103, 3109, 3116, 3118, 3126, 3140, 3155, 3176, 3192, 3208, 3211
Zero-point energy: 648 kJ/mol
Entropy at 298.15 K (vibrations below 60 cm^-1 counted as 60): 498.5 J/(mol K)
Rotational constants (GHz): 0.965, 0.452, 0.354

## CSCOc1cccc(C)c1, C9H12OS

23
CSCOc1cccc(C)c1 C9H12OS
C -3.8342 -0.3736 -0.0629
S -2.4709 -1.3925 0.5271
C -1.7004 -0.1839 1.6176
O -1.1603 0.9411 0.9648
C 0.0337 0.8043 0.3095
C 0.5196 1.9704 -0.2812
C 1.7311 1.9402 -0.9491
C 2.4622 0.7569 -1.0383
C 1.9766 -0.4088 -0.4592
C 2.7497 -1.6954 -0.5410
C 0.7522 -0.3812 0.2165
H -3.4533 0.5088 -0.5691
H -4.3991 -0.9767 -0.7687
H -4.4830 -0.0845 0.7610
H -2.4546 0.2150 2.2910
H -0.9431 -0.7125 2.1976
H -0.0629 2.8768 -0.2022
H 2.1093 2.8434 -1.4069
H 3.4057 0.7400 -1.5665
H 2.0842 -2.5398 -0.7149
H 3.4779 -1.6618 -1.3486
H 3.2886 -1.8858 0.3880
H 0.3711 -1.3004 0.6355

Harmonic vibrations (cm^-1): 34, 39, 56, 78, 148, 166, 210, 231, 264, 368, 382, 448, 499, 525, 570, 576, 700, 710, 730, 761, 791, 855, 897, 902, 942, 980, 986, 1012, 1022, 1042, 1064, 1066, 1108, 1178, 1193, 1275, 1290, 1321, 1341, 1358, 1369, 1417, 1465, 1475, 1487, 1493, 1497, 1508, 1531, 1644, 1653, 3039, 3050, 3057, 3105, 3128, 3129, 3142, 3156, 3180, 3195, 3206, 3209
Zero-point energy: 498 kJ/mol
Entropy at 298.15 K (vibrations below 60 cm^-1 counted as 60): 453.3 J/(mol K)
Rotational constants (GHz): 1.739, 0.559, 0.468

## CSCOc1cccc(Cl)c1, C8H9ClOS

20
CSCOc1cccc(Cl)c1 C8H9ClOS
C 1.7696 -2.2352 -1.9652
S 2.3057 -0.7504 -1.0970
C 1.0523 0.3804 -1.7171
O -0.2640 0.0993 -1.2892
C -0.6116 0.4060 -0.0065
C -1.9313 0.1137 0.3393
C -2.3910 0.4105 1.6107
C -1.5528 0.9955 2.5574
C -0.2464 1.2686 2.1921
Cl 0.8296 1.9805 3.3488
C 0.2475 0.9836 0.9226
H 1.8344 -2.0944 -3.0418
H 0.7545 -2.4954 -1.6790
H 2.4419 -3.0354 -1.6680
H 1.3565 1.3880 -1.4319
H 1.0133 0.3107 -2.8009
H -2.5738 -0.3375 -0.4024
H -3.4153 0.1871 1.8726
H -1.9002 1.2295 3.5514
H 1.2809 1.1951 0.7042

Harmonic vibrations (cm^-1): 38, 52, 74, 146, 154, 192, 219, 252, 363, 367, 416, 450, 496, 574, 584, 689, 692, 714, 761, 789, 853, 867, 896, 928, 980, 987, 1012, 1035, 1055, 1094, 1128, 1175, 1248, 1286, 1307, 1336, 1355, 1368, 1460, 1475, 1488, 1492, 1518, 1628, 1645, 3051, 3058, 3131, 3143, 3157, 3194, 3212, 3224, 3238
Zero-point energy: 401 kJ/mol
Entropy at 298.15 K (vibrations below 60 cm^-1 counted as 60): 442.4 J/(mol K)
Rotational constants (GHz): 1.332, 0.478, 0.382